Calculated vibrations of c1ccc2c3c(cnc2c1)CC3, C11H9N (isolated molecules, harmonic)

Frequencies (harmonic, cm-1): 115, 148, 213, 250, 256, 422, 459, 484, 485, 522, 532, 622, 644, 693, 760, 788, 790, 796, 866, 881, 900, 945, 978, 1002, 1008, 1035, 1045, 1064, 1095, 1146, 1168, 1188, 1213, 1219, 1235, 1274, 1292, 1316, 1388, 1423, 1454, 1468, 1487, 1494, 1550, 1605, 1638, 1673, 3067, 3071, 3116, 3130, 3165, 3178, 3189, 3201, 3211
Zero-point energy: 106.3 kcal/mol
Entropy at 298.15 K (vibrations below 60 cm^-1 counted as 60): 378.0 J/(mol K)
Rotational constants (GHz): 2.088, 0.817, 0.591